A molecule relaxed and distorted: calculated positions (Å); atoms in the order of the SMILES, hydrogens last

CC/C=C(\OC(F)(F)F)C1CC1

Relaxed:
atom,x (Å),y (Å),z (Å)
C1,1.914,2.376,-0.328
C2,1.360,1.629,0.883
C3,1.040,0.208,0.546
C4,-0.157,-0.368,0.624
O5,-1.199,0.379,1.215
C6,-2.277,0.663,0.468
F7,-3.101,-0.376,0.315
F8,-2.952,1.623,1.080
F9,-1.954,1.090,-0.756
C10,-0.518,-1.748,0.245
C11,-0.984,-2.047,-1.160
C12,0.349,-2.542,-0.686
H13,2.172,3.401,-0.067
H14,1.181,2.403,-1.132
H15,2.812,1.889,-0.709
H16,0.471,2.129,1.261
H17,2.101,1.644,1.685
H18,1.851,-0.413,0.189
H19,-1.021,-2.301,1.028
H20,-1.789,-2.754,-1.276
H21,-0.985,-1.221,-1.855
H22,1.229,-2.066,-1.092
H23,0.459,-3.594,-0.475

4.247 eV higher:
atom,x (Å),y (Å),z (Å)
C1,1.875,2.364,-0.340
C2,1.518,1.530,0.968
C3,1.123,0.193,0.493
C4,-0.037,-0.371,0.650
O5,-1.107,0.451,1.165
C6,-2.163,0.631,0.343
F7,-3.069,-0.294,0.356
F8,-3.025,1.642,1.031
F9,-2.005,1.155,-0.727
C10,-0.397,-1.579,0.306
C11,-0.946,-2.013,-1.263
C12,0.401,-2.498,-0.716
H13,2.146,3.469,-0.176
H14,1.188,2.435,-1.021
H15,2.756,1.716,-0.712
H16,0.579,2.174,1.220
H17,2.183,1.605,1.753
H18,1.856,-0.398,0.223
H19,-0.942,-2.209,1.108
H20,-1.760,-2.819,-1.298
H21,-0.949,-1.229,-1.869
H22,1.267,-2.001,-1.159
H23,0.493,-3.440,-0.541